Reaction energies, calculated (isolated molecules, 298.15 K, ±3 kJ/mol)

| reaction | type | heat of reaction (kJ/mol) | ΔG (kJ/mol) |
| --- | --- | --- | --- |
| CSc1cocc1F + nitric acid (O[N+](=O)[O-]) = CSc1c(F)coc1[N+](=O)[O-] + water (O) | nitration of the aromatic ring with nitric acid | -103.4 | -95.9 |
| CSc1cocc1N + chlorine (ClCl) = Nc1cocc1SCCl + hydrogen chloride (Cl) | chlorination of a saturated carbon | -113.6 | -110.9 |